Calculated isomers (isolated molecules, 298.15 K):

**C5H11NO4S (±0.009 eV)**

{"isomer": "COC[C@@H](N[S@@](C)=O)C(=O)O", "enthalpy_above_the_lowest_of_these_ev": 0.000}
{"isomer": "COC[C@@H](N[S@](C)=O)C(=O)O", "enthalpy_above_the_lowest_of_these_ev": 0.048}

**C7H16OSi (±0.008 eV)**

{"isomer": "C[C@@H](O)/C=C/[Si](C)(C)C", "enthalpy_above_the_lowest_of_these_ev": 0.000}
{"isomer": "C[C@@H](O)/C=C\\[Si](C)(C)C", "enthalpy_above_the_lowest_of_these_ev": 0.073}

**C8H15NO3S (±0.01 eV)**

{"isomer": "CO/C(CC1CC1)=N/CS(C)(=O)=O", "enthalpy_above_the_lowest_of_these_ev": 0.000}
{"isomer": "CO/C(CC1CC1)=N\\CS(C)(=O)=O", "enthalpy_above_the_lowest_of_these_ev": 0.194}

**C11H16O3 (±0.03 eV)**

{"isomer": "Cc1ccc([C@@H](O)[C@H](O)CCO)cc1", "enthalpy_above_the_lowest_of_these_ev": 0.000}
{"isomer": "OCC[C@@H](O)[C@H](O)Cc1ccccc1", "enthalpy_above_the_lowest_of_these_ev": 0.078}
{"isomer": "CCC[C@@](O)(OC)Oc1ccccc1", "enthalpy_above_the_lowest_of_these_ev": 0.243}
{"isomer": "CC(C)CC(=O)C[C@@H](O)c1ccco1", "enthalpy_above_the_lowest_of_these_ev": 0.557}
{"isomer": "OCCOCOCCc1ccccc1", "enthalpy_above_the_lowest_of_these_ev": 0.833}
{"isomer": "C=CCCC(=O)OC(=O)CC1CCC1", "enthalpy_above_the_lowest_of_these_ev": 0.885}
{"isomer": "COCOCOCCc1ccccc1", "enthalpy_above_the_lowest_of_these_ev": 1.152}
{"isomer": "C=CO[C@@H](/C=C\\OC(C)=O)C1CCC1", "enthalpy_above_the_lowest_of_these_ev": 1.953}

**C13H18ClN (±0.011 eV)**

{"isomer": "C/N=C(\\Cc1ccc(Cl)cc1)C(C)(C)C", "enthalpy_above_the_lowest_of_these_ev": 0.000}
{"isomer": "C/N=C(/Cc1ccc(Cl)cc1)C(C)(C)C", "enthalpy_above_the_lowest_of_these_ev": 0.225}

**C15H24N6 (±0.04 eV)**

{"isomer": "Cc1c[nH]c2c(C)c([C@@H](N)NC[C@@H]3CCCNC3)nnc12", "enthalpy_above_the_lowest_of_these_ev": 0.000}
{"isomer": "NC[C@@]12CC[C@@H]1N[C@H](/N=C\\[C@H]1NCCc3[nH]cnc31)CC2", "enthalpy_above_the_lowest_of_these_ev": 0.573}
{"isomer": "C(=N/[C@@H](Cn1cnnn1)C1CC1)/[C@@H]1CCC[C@@H]2CC[C@H]2N1", "enthalpy_above_the_lowest_of_these_ev": 2.675}

**C10H16 (±0.02 eV)**

{"isomer": "C=CCC1=CCC[C@@H]1CC", "enthalpy_above_the_lowest_of_these_ev": 0.000}
{"isomer": "C[C@@H]1CCC=C1C1CCC1", "enthalpy_above_the_lowest_of_these_ev": 0.163}
{"isomer": "C=CC1=C[C@@H](C(C)(C)C)C1", "enthalpy_above_the_lowest_of_these_ev": 0.695}
{"isomer": "C=C(C)[C@@H]1C=C(C(C)C)C1", "enthalpy_above_the_lowest_of_these_ev": 0.793}
{"isomer": "C=C/C=C(/C(C)C)C1CC1", "enthalpy_above_the_lowest_of_these_ev": 0.862}
{"isomer": "C=CC[C@@H]1C=C(C(C)C)C1", "enthalpy_above_the_lowest_of_these_ev": 0.960}
{"isomer": "C=CC/C(=C\\CC)C1CC1", "enthalpy_above_the_lowest_of_these_ev": 1.059}
{"isomer": "CC[C@@H]1C=C(C2CCC2)C1", "enthalpy_above_the_lowest_of_these_ev": 1.183}
{"isomer": "C/C(=C\\C1CCC1)C1CC1", "enthalpy_above_the_lowest_of_these_ev": 1.195}
{"isomer": "C/C=C(/C1CCC1)C1CC1", "enthalpy_above_the_lowest_of_these_ev": 1.234}
{"isomer": "C=C(C)[C@@H]1C=C1C(C)(C)C", "enthalpy_above_the_lowest_of_these_ev": 1.616}
{"isomer": "C=CCC1=C[C@@H]1C(C)(C)C", "enthalpy_above_the_lowest_of_these_ev": 1.883}

**C10H8O2 (±0.01 eV)**

{"isomer": "O=C=C/C=C\\Oc1ccccc1", "enthalpy_above_the_lowest_of_these_ev": 0.000}
{"isomer": "O=C=C/C=C/Oc1ccccc1", "enthalpy_above_the_lowest_of_these_ev": 0.098}